Calculated positions (Å), a relaxed molecule. Atoms in no particular order

atom x y z
H1 0.932 -1.541 -2.653
C2 0.838 -0.211 -0.072
S3 0.503 0.596 -1.683
H4 1.762 0.533 1.731
O5 -0.779 -2.028 0.002
H6 -0.287 1.646 2.535
H7 -0.110 -0.488 -3.649
H8 -0.925 1.718 0.879
C9 -0.358 -0.996 0.455
C10 -0.322 1.138 1.575
H11 1.491 1.795 0.532
H12 -0.503 -0.783 2.556
C13 1.069 0.891 0.970
C14 0.086 -0.856 -2.645
Cl15 -2.659 -0.340 1.792
H16 -0.795 -1.335 -2.228
C17 -0.900 -0.263 1.681
O18 -0.738 1.390 -1.533
H19 1.691 -0.866 -0.248

Bonds of each atom but hydrogen, with their lengths:
C2: S3 1.833, C9 1.525, C13 1.534, H19 1.090
S3: C2 1.833, C14 1.791, O18 1.481
O5: C9 1.203
C9: C2 1.525, O5 1.203, C17 1.528
C10: H6 1.087, H8 1.088, C13 1.537, C17 1.519
C13: C2 1.534, H4 1.090, C10 1.537, H11 1.090
C14: H1 1.089, S3 1.791, H7 1.087, H16 1.086
Cl15: C17 1.764
C17: C9 1.528, C10 1.519, H12 1.093, Cl15 1.764
O18: S3 1.481

Double bonds: S3=O18, O5=C9

C17 [C@@H]: H12, Cl15, C9 clockwise seen from C10

SMILES: C[S@@](=O)[C@H]1CC[C@@H](Cl)C1=O

Atoms in the order of the SMILES: C14, S3, O18, C2, C13, C10, C17, Cl15, C9, O5